## Proton affinities of COCP(C)C1(C#N)CCCN1 (computed, gas phase, 298.15 K, from a machine-learned potential, ±2 kJ/mol)

ion formed,atom,proton affinity (kJ/mol)
COCP(C)C1(C#N)CCC[NH2+]1,N,947
COC[PH+](C)C1(C#N)CCCN1,P,919
COCP(C)C1(C#[NH+])CCCN1,N,840